## Enthalpies of isomers, computed (isolated molecules, 298.15 K)

### C4H6F2S (±0.7 kJ/mol)

isomer,ΔH relative to the lowest isomer listed (kJ/mol)
CS/C=C\C(F)F,2
CS/C=C/C(F)F,0

### C12H14O (±1 kJ/mol)

isomer,ΔH relative to the lowest isomer listed (kJ/mol)
C#CC/C=C\CO[C@@H](C=C)CC#C,6
C#CC/C=C/CO[C@@H](C=C)CC#C,0

### C13H17NO (±1 kJ/mol)

isomer,ΔH relative to the lowest isomer listed (kJ/mol)
C=C[C@@H](CO)C[C@@H](C=C)c1ccncc1,0
C=C[C@@H](CO)C[C@H](C=C)c1ccncc1,2

### C8H8F3N (±2 kJ/mol)

isomer,ΔH relative to the lowest isomer listed (kJ/mol)
FC(F)(F)CCc1ccncc1,0
N[C@@H](c1ccccc1)C(F)(F)F,1
FC(F)(F)CNc1ccccc1,15
FC(F)[C@@H](F)Cc1ccncc1,63
FC(F)C[C@@H](F)c1ccncc1,56